**Bonds broken and formed (calculated, gas phase, 298.15 K, bond dissociation enthalpies in kJ/mol, machine-learned potential, ±2 kJ/mol)**

COCOC(=O)NCF + chlorine (ClCl) -> O=C(NCF)OCOCCl + hydrogen chloride (Cl); broken C-H in COCOC(=O)NCF 408.6, Cl-Cl in chlorine (ClCl) 242.0; formed C-Cl in O=C(NCF)OCOCCl 347.4, H-Cl in hydrogen chloride (Cl) 431.1; ΔH 650.6 - 778.5 = -127.9 kJ/mol